Vibrations, computed (isolated molecules, harmonic)

O=C(CCO)c1cccc(Br)c1, C9H9BrO2:

Vibrational wavenumbers, cm⁻¹: 38, 50, 95, 139, 163, 185, 232, 280, 310, 339, 418, 441, 463, 496, 520, 594, 658, 689, 703, 794, 809, 884, 916, 948, 958, 1009, 1013, 1018, 1068, 1094, 1104, 1126, 1183, 1203, 1231, 1273, 1305, 1335, 1397, 1403, 1432, 1442, 1451, 1510, 1511, 1615, 1637, 1733, 3034, 3036, 3083, 3110, 3196, 3213, 3216, 3219, 3809
Zero-point energy: 4.410 eV
Entropy at 298.15 K (vibrations below 60 cm^-1 counted as 60): 450.7 J/(mol K)
Rotational constants (GHz): 1.332, 0.293, 0.244

O=C(CCO)c1cccc([N+](=O)[O-])c1, C9H9NO4:

Vibrational wavenumbers, cm⁻¹: 36, 46, 54, 102, 144, 166, 188, 238, 270, 339, 375, 421, 434, 444, 484, 507, 550, 585, 658, 686, 704, 749, 784, 833, 888, 893, 942, 963, 973, 1018, 1020, 1021, 1068, 1104, 1106, 1129, 1179, 1205, 1235, 1275, 1312, 1349, 1386, 1400, 1405, 1431, 1448, 1465, 1511, 1517, 1595, 1631, 1665, 1738, 3034, 3035, 3082, 3112, 3204, 3218, 3237, 3238, 3816
Zero-point energy: 4.751 eV
Entropy at 298.15 K (vibrations below 60 cm^-1 counted as 60): 467.9 J/(mol K)
Rotational constants (GHz): 1.394, 0.355, 0.288

O=C(CCc1ccccc1)c1cccc(CO)c1, C16H16O2:

Vibrational wavenumbers, cm⁻¹: 19, 34, 52, 62, 79, 99, 127, 157, 198, 206, 306, 324, 336, 355, 384, 402, 412, 434, 466, 496, 512, 560, 595, 622, 628, 696, 715, 717, 757, 770, 782, 827, 864, 878, 902, 921, 942, 956, 974, 984, 991, 1008, 1010, 1012, 1017, 1018, 1049, 1058, 1072, 1103, 1112, 1164, 1174, 1182, 1199, 1207, 1210, 1227, 1242, 1298, 1325, 1333, 1347, 1352, 1366, 1369, 1377, 1431, 1468, 1488, 1492, 1498, 1516, 1526, 1532, 1629, 1631, 1652, 1653, 1727, 3017, 3051, 3068, 3102, 3102, 3124, 3164, 3172, 3178, 3182, 3194, 3196, 3196, 3204, 3212, 3782
Zero-point energy: 7.660 eV
Entropy at 298.15 K (vibrations below 60 cm^-1 counted as 60): 531.8 J/(mol K)
Rotational constants (GHz): 0.485, 0.469, 0.293

O=C(CCc1ccccc1)c1cccc(Cl)c1, C15H13ClO:

Vibrational wavenumbers, cm⁻¹: 17, 26, 50, 60, 90, 131, 181, 198, 201, 304, 327, 356, 371, 404, 411, 431, 471, 500, 514, 556, 600, 628, 676, 690, 713, 742, 766, 781, 810, 819, 862, 900, 911, 938, 945, 974, 989, 1004, 1006, 1011, 1015, 1019, 1050, 1067, 1100, 1104, 1133, 1166, 1176, 1180, 1199, 1211, 1234, 1275, 1304, 1332, 1337, 1353, 1366, 1374, 1446, 1488, 1490, 1498, 1515, 1533, 1618, 1632, 1639, 1654, 1732, 3053, 3064, 3104, 3120, 3162, 3171, 3187, 3194, 3196, 3208, 3212, 3217, 3220
Zero-point energy: 6.491 eV
Entropy at 298.15 K (vibrations below 60 cm^-1 counted as 60): 508.8 J/(mol K)
Rotational constants (GHz): 0.508, 0.419, 0.281

O=C(CCc1ccccc1)c1cccc(S)c1, C15H14OS:

Vibrational wavenumbers, cm⁻¹: 22, 32, 56, 64, 89, 130, 151, 180, 194, 199, 294, 324, 356, 370, 397, 411, 424, 467, 500, 516, 558, 599, 628, 676, 694, 713, 742, 768, 781, 809, 819, 864, 899, 909, 935, 942, 950, 974, 990, 1002, 1007, 1011, 1015, 1019, 1050, 1070, 1103, 1107, 1143, 1166, 1176, 1186, 1199, 1212, 1236, 1282, 1310, 1332, 1342, 1354, 1365, 1375, 1448, 1488, 1490, 1498, 1516, 1533, 1619, 1631, 1637, 1653, 1730, 2696, 3053, 3064, 3104, 3120, 3163, 3172, 3184, 3184, 3194, 3200, 3203, 3207, 3216
Zero-point energy: 6.725 eV
Entropy at 298.15 K (vibrations below 60 cm^-1 counted as 60): 520.7 J/(mol K)
Rotational constants (GHz): 0.503, 0.435, 0.279

O=C(CCl)c1cccc(C2CC2)c1, C11H11ClO:

Vibrational wavenumbers, cm⁻¹: 26, 58, 77, 122, 123, 151, 190, 250, 346, 358, 393, 427, 472, 541, 551, 583, 678, 701, 706, 782, 790, 824, 834, 848, 905, 932, 941, 945, 954, 996, 1015, 1054, 1068, 1079, 1093, 1117, 1132, 1156, 1193, 1206, 1208, 1245, 1278, 1304, 1324, 1351, 1420, 1471, 1477, 1484, 1510, 1532, 1632, 1652, 1739, 3098, 3145, 3148, 3171, 3176, 3179, 3190, 3196, 3211, 3232, 3245
Zero-point energy: 5.222 eV
Entropy at 298.15 K (vibrations below 60 cm^-1 counted as 60): 457.1 J/(mol K)
Rotational constants (GHz): 1.408, 0.375, 0.320